# Conformers (calculated, gas phase, atoms numbered as in the SMILES, hydrogens last, ±0.4 kJ/mol)

## COC(CN)(COc1ccccc1)OC

conformer: shape, relative energy (kJ/mol)
1: C1-O2-C3-C4 -61°; O2-C3-C4-N5 -53°; C3-C4-N5-H21 59°; O2-C3-C6-O7 -164°; C3-C6-O7-C8 -104°, 0.00
2: C1-O2-C3-C4 -58°; O2-C3-C4-N5 -180°; C3-C4-N5-H21 -58°; O2-C3-C6-O7 -169°; C3-C6-O7-C8 174°, 2.45
3: C1-O2-C3-C4 -178°; O2-C3-C4-N5 68°; C3-C4-N5-H21 -52°; O2-C3-C6-O7 -162°; C3-C6-O7-C8 -180°, 3.55
4: C1-O2-C3-C4 176°; O2-C3-C4-N5 172°; C3-C4-N5-H21 -65°; O2-C3-C6-O7 -80°; C3-C6-O7-C8 -96°, 6.42
5: C1-O2-C3-C4 -61°; O2-C3-C4-N5 -54°; C3-C4-N5-H21 175°; O2-C3-C6-O7 -52°; C3-C6-O7-C8 -179°, 8.54

## COC(CN)(C[Si](C)(C)C)OC

1: C1-O2-C3-C4 58°; O2-C3-C4-N5 57°; C3-C4-N5-H18 70°; O2-C3-C6-Si7 -178°; C3-C6-Si7-C8 -42°, 0.00
2: C1-O2-C3-C4 57°; O2-C3-C4-N5 175°; C3-C4-N5-H18 63°; O2-C3-C6-Si7 -67°; C3-C6-Si7-C8 46°, 1.77
3: C1-O2-C3-C4 179°; O2-C3-C4-N5 63°; C3-C4-N5-H18 -55°; O2-C3-C6-Si7 110°; C3-C6-Si7-C8 -56°, 6.03
4: C1-O2-C3-C4 -58°; O2-C3-C4-N5 -176°; C3-C4-N5-H18 -62°; O2-C3-C6-Si7 -7°; C3-C6-Si7-C8 -59°, 7.56
5: C1-O2-C3-C4 58°; O2-C3-C4-N5 -77°; C3-C4-N5-H18 -173°; O2-C3-C6-Si7 -68°; C3-C6-Si7-C8 165°, 7.66

## COC(CN)(OC)OC

1: C1-O2-C3-C4 -73°; O2-C3-C4-N5 -52°; C3-C4-N5-H15 -61°; O2-C3-O6-C7 177°; O2-C3-O8-C9 -55°, 0.00
2: C1-O2-C3-C4 -60°; O2-C3-C4-N5 -57°; C3-C4-N5-H15 58°; O2-C3-O6-C7 57°; O2-C3-O8-C9 -179°, 0.92
3: C1-O2-C3-C4 63°; O2-C3-C4-N5 55°; C3-C4-N5-H15 60°; O2-C3-O6-C7 17°; O2-C3-O8-C9 -65°, 3.71
4: C1-O2-C3-C4 -52°; O2-C3-C4-N5 -51°; C3-C4-N5-H15 -42°; O2-C3-O6-C7 54°; O2-C3-O8-C9 -177°, 5.12
5: C1-O2-C3-C4 57°; O2-C3-C4-N5 167°; C3-C4-N5-H15 51°; O2-C3-O6-C7 -68°; O2-C3-O8-C9 -64°, 5.70

## COC(CN)(OC)S(C)(=O)=O

1: C1-O2-C3-C4 -54°; O2-C3-C4-N5 -36°; C3-C4-N5-H17 -70°; O2-C3-O6-C7 52°; O2-C3-S8-C9 -27°; hydrogen bond N5-H···O11 2.16 Å, 0.00
2: C1-O2-C3-C4 180°; O2-C3-C4-N5 63°; C3-C4-N5-H17 -48°; O2-C3-O6-C7 66°; O2-C3-S8-C9 96°, 0.05
3: C1-O2-C3-C4 -66°; O2-C3-C4-N5 -44°; C3-C4-N5-H17 51°; O2-C3-O6-C7 -162°; O2-C3-S8-C9 -55°, 1.79
4: C1-O2-C3-C4 -63°; O2-C3-C4-N5 173°; C3-C4-N5-H17 59°; O2-C3-O6-C7 47°; O2-C3-S8-C9 48°; hydrogen bond N5-H···O10 2.21 Å, 3.30
5: C1-O2-C3-C4 46°; O2-C3-C4-N5 54°; C3-C4-N5-H17 60°; O2-C3-O6-C7 37°; O2-C3-S8-C9 -155°, 6.04

## COC(CN)(OC)c1ccc(C#N)cc1

1: C1-O2-C3-C4 58°; O2-C3-C4-N5 56°; C3-C4-N5-H21 66°; O2-C3-O6-C7 -57°; O2-C3-C8-C9 -14°, 0.00
2: C1-O2-C3-C4 179°; O2-C3-C4-N5 -178°; C3-C4-N5-H21 -178°; O2-C3-O6-C7 57°; O2-C3-C8-C9 136°, 4.96
3: C1-O2-C3-C4 -176°; O2-C3-C4-N5 -57°; C3-C4-N5-H21 -172°; O2-C3-O6-C7 -57°; O2-C3-C8-C9 -145°, 8.28
4: C1-O2-C3-C4 -59°; O2-C3-C4-N5 75°; C3-C4-N5-H21 177°; O2-C3-O6-C7 52°; O2-C3-C8-C9 23°, 10.00
5: C1-O2-C3-C4 -57°; O2-C3-C4-N5 -169°; C3-C4-N5-H21 -161°; O2-C3-O6-C7 54°; O2-C3-C8-C9 -156°, 12.08

## COC(CNC(C)=O)(OC)B(O)O

1: C1-O2-C3-C4 174°; O2-C3-C4-N5 -176°; C3-C4-N5-C6 104°; C4-N5-C6-C7 -179°; O2-C3-O9-C10 -54°; hydrogen bond O12-H···O8 1.94 Å; hydrogen bond O13-H···O9 2.14 Å, 0.00
2: C1-O2-C3-C4 -174°; O2-C3-C4-N5 175°; C3-C4-N5-C6 -105°; C4-N5-C6-C7 -178°; O2-C3-O9-C10 53°; hydrogen bond O12-H···O9 2.13 Å; hydrogen bond O13-H···O8 1.95 Å, 1.56
3: C1-O2-C3-C4 90°; O2-C3-C4-N5 -176°; C3-C4-N5-C6 -104°; C4-N5-C6-C7 178°; O2-C3-O9-C10 -57°; hydrogen bond O13-H···O9 2.16 Å, 15.00
4: C1-O2-C3-C4 170°; O2-C3-C4-N5 -60°; C3-C4-N5-C6 92°; C4-N5-C6-C7 19°; O2-C3-O9-C10 -56°; hydrogen bond N5-H···O13 2.29 Å; hydrogen bond O12-H···O9 2.07 Å, 17.38
5: C1-O2-C3-C4 58°; O2-C3-C4-N5 55°; C3-C4-N5-C6 -115°; C4-N5-C6-C7 172°; O2-C3-O9-C10 52°; hydrogen bond O12-H···O9 2.26 Å, 21.33